Heats of reaction, calculated (gas phase, 298.15 K, from a machine-learned potential, ±0.8 kcal/mol)

| reaction | type | ΔH (kcal/mol) | ΔG (kcal/mol) |
| --- | --- | --- | --- |
| NC(=O)CCc1cccc(C2CC2)c1 + hydrogen, [H][H] ⇌ CC(C)c1cccc(CCC(N)=O)c1 | opening of the three-membered ring with hydrogen | -36.9 | -29.0 |
| NC(=O)CCc1cccc(Cc2ccccc2)c1 + chlorine, ClCl ⇌ NC(=O)CCc1cc(Cc2ccccc2)ccc1Cl + hydrogen chloride, Cl | chlorination of the aromatic ring | -29.9 | -29.2 |
| NC(=O)CCc1cccc(Cl)c1 + nitric acid, O[N+](=O)[O-] ⇌ NC(=O)CCc1cc(Cl)ccc1[N+](=O)[O-] + water, O | nitration of the aromatic ring with nitric acid | -28.3 | -26.6 |
| NC(=O)CCc1cccc(F)c1 + chlorine, ClCl ⇌ NC(=O)CCc1ccc(Cl)c(F)c1 + hydrogen chloride, Cl | chlorination of the aromatic ring | -26.8 | -26.3 |
| NC(=O)CCc1cccc(N)c1 + chlorine, ClCl ⇌ NC(=O)CCc1ccc(Cl)c(N)c1 + hydrogen chloride, Cl | chlorination of the aromatic ring | -30.7 | -30.0 |
| NC(=O)CCc1cccc([N+](=O)[O-])c1 + 3 hydrogen, [H][H] ⇌ NC(=O)CCc1cccc(N)c1 + 2 water, O | reduction of the nitro group with hydrogen | -109.0 | -105.7 |
| NC(=O)c1cccc(CCC(=O)O)c1 + chlorine, ClCl ⇌ NC(=O)c1cccc(C(Cl)CC(=O)O)c1 + hydrogen chloride, Cl | chlorination of a saturated carbon | -28.3 | -27.6 |
| NC(=O)c1cccc(CCC=O)c1 + water, O ⇌ NC(=O)c1cccc(CCC(O)O)c1 | hydration of the carbonyl group | -6.7 | 4.9 |
| NC(=O)c1cccc(CCCO)c1 + chlorine, ClCl ⇌ NC(=O)c1cccc(CCC(O)Cl)c1 + hydrogen chloride, Cl | chlorination of a saturated carbon | -34.5 | -33.6 |
| NC(=O)c1cccc(CCCl)c1 + nitric acid, O[N+](=O)[O-] ⇌ NC(=O)c1cc(CCCl)ccc1[N+](=O)[O-] + water, O | nitration of the aromatic ring with nitric acid | -24.2 | -22.6 |
| NC(=O)c1cccc(CCS)c1 + chlorine, ClCl ⇌ NC(=O)c1cccc(CC(S)Cl)c1 + hydrogen chloride, Cl | chlorination of a saturated carbon | -27.9 | -26.9 |
| NC(=O)c1cccc(CCc2ccccc2)c1 + nitric acid, O[N+](=O)[O-] ⇌ NC(=O)c1ccc([N+](=O)[O-])c(CCc2ccccc2)c1 + water, O | nitration of the aromatic ring with nitric acid | -27.2 | -25.7 |